# Calculated conformers of O=C(N[C@H]1CNC[C@H]2CCCC[C@@H]21)[C@H]1OCCc2ccccc21 (isolated molecules, atoms numbered as in the SMILES, hydrogens last, ±0.004 eV)

conformer: shape | ΔE (eV)
- 1: O1-C2-N3-C4 -2°; C2-N3-C4-C5 79°; O1-C2-C14-O15 160° | 0.000
- 2: O1-C2-N3-C4 -5°; C2-N3-C4-C5 134°; O1-C2-C14-O15 159° | 0.066
- 3: O1-C2-N3-C4 4°; C2-N3-C4-C5 98°; O1-C2-C14-O15 -167° | 0.067
- 4: O1-C2-N3-C4 -5°; C2-N3-C4-C5 167°; O1-C2-C14-O15 157° | 0.075
- 5: O1-C2-N3-C4 2°; C2-N3-C4-C5 -66°; O1-C2-C14-O15 -168°; hydrogen bond N3-H···O15 2.11 Å | 0.118